# Geometry of CC(=O)O[C@H]1C=C[C@H](OC(C)=O)C=C1, C10H12O4, computed (gas phase, Å, at the energy minimum)

Rotational constants (GHz): 2.200, 0.279, 0.269

26
CC(=O)O[C@H]1C=C[C@H](OC(C)=O)C=C1
H -3.9837 0.6145 -2.8194
C 4.3442 -1.3698 1.7223
C -4.4084 0.9003 -1.8588
C -1.4190 0.4627 0.2656
C 0.5311 -0.9587 -0.3267
H 5.2080 -1.9155 1.3606
H -4.4189 1.9862 -1.8122
H 2.0916 0.3153 -0.9925
O 3.5971 -1.4195 -0.5652
C -0.4461 1.5684 0.4955
H 1.5381 2.2461 0.5644
C -3.5524 0.3438 -0.7612
H 3.7908 -1.9814 2.4325
H -0.8632 2.5207 0.7952
O -3.8768 -0.5243 0.0080
H -5.4130 0.5033 -1.7684
H 0.9509 -1.9031 -0.6454
O 2.4424 -0.2290 0.9565
O -2.3432 0.9388 -0.7496
C -0.7847 -0.8149 -0.1765
H 4.6523 -0.4627 2.2363
C 1.5044 0.1484 -0.0874
C 0.8693 1.4207 0.3594
C 3.4528 -1.0308 0.5657
H -1.4560 -1.6415 -0.3660
H -2.0074 0.2819 1.1673